Computed conformers (gas phase, atoms numbered as in the SMILES, hydrogens last, ±0.1 kcal/mol)

**CNCC(=O)[C@@H]1[C@@H]2CCN[C@H]2C[C@H]1/C=C(\NC(C)=O)n1ncnn1**

conformer: shape | energy above the lowest (kcal/mol)
1: C1-N2-C3-C4 177°; N2-C3-C4-O5 158°; C3-C4-C6-C7 -85°; C12-C13-C14-C15 -142°; C14-C15-N16-C17 -72°; hydrogen bond N2-H···O19 2.27 Å | 0.00
2: C1-N2-C3-C4 -164°; N2-C3-C4-O5 24°; C3-C4-C6-C7 -155°; C12-C13-C14-C15 -131°; C14-C15-N16-C17 -118° | 2.54
3: C1-N2-C3-C4 174°; N2-C3-C4-O5 104°; C3-C4-C6-C7 -84°; C12-C13-C14-C15 -172°; C14-C15-N16-C17 -128°; hydrogen bond N2-H···O19 2.20 Å | 4.03
4: C1-N2-C3-C4 -79°; N2-C3-C4-O5 -8°; C3-C4-C6-C7 66°; C12-C13-C14-C15 163°; C14-C15-N16-C17 51° | 4.27
5: C1-N2-C3-C4 -156°; N2-C3-C4-O5 9°; C3-C4-C6-C7 -93°; C12-C13-C14-C15 25°; C14-C15-N16-C17 63° | 5.60

**CNCC(=O)CC(=O)c1nncn1CCO**

1: C1-N2-C3-C4 -167°; N2-C3-C4-O5 58°; C3-C4-C6-C7 53°; C4-C6-C7-O8 -101°; C6-C7-C9-N10 19°; hydrogen bond O16-H···N2 1.95 Å | 0.00
2: C1-N2-C3-C4 -70°; N2-C3-C4-O5 -12°; C3-C4-C6-C7 146°; C4-C6-C7-O8 112°; C6-C7-C9-N10 -6° | 0.60
3: C1-N2-C3-C4 -71°; N2-C3-C4-O5 -11°; C3-C4-C6-C7 147°; C4-C6-C7-O8 116°; C6-C7-C9-N10 -10°; hydrogen bond O16-H···O8 2.02 Å | 0.63
4: C1-N2-C3-C4 168°; N2-C3-C4-O5 140°; C3-C4-C6-C7 -146°; C4-C6-C7-O8 -117°; C6-C7-C9-N10 10° | 2.33
5: C1-N2-C3-C4 72°; N2-C3-C4-O5 14°; C3-C4-C6-C7 81°; C4-C6-C7-O8 -3°; C6-C7-C9-N10 7° | 2.63

**CNCC(=O)CNCc1ccc2[nH]cnc2c1**

1: C1-N2-C3-C4 171°; N2-C3-C4-O5 139°; C3-C4-C6-N7 167°; C4-C6-N7-C8 -88°; C6-N7-C8-C9 55° | 0.00
2: C1-N2-C3-C4 158°; N2-C3-C4-O5 -20°; C3-C4-C6-N7 162°; C4-C6-N7-C8 -69°; C6-N7-C8-C9 -68° | 0.87
3: C1-N2-C3-C4 76°; N2-C3-C4-O5 -6°; C3-C4-C6-N7 158°; C4-C6-N7-C8 -87°; C6-N7-C8-C9 54° | 1.04
4: C1-N2-C3-C4 -161°; N2-C3-C4-O5 21°; C3-C4-C6-N7 -159°; C4-C6-N7-C8 -160°; C6-N7-C8-C9 -70° | 1.11
5: C1-N2-C3-C4 -72°; N2-C3-C4-O5 -16°; C3-C4-C6-N7 166°; C4-C6-N7-C8 -70°; C6-N7-C8-C9 173° | 1.19